Electron affinities of radicals, calculated (isolated molecules, 298.15 K, ±1.8 kJ/mol)

| radical | anion | electron affinity (kJ/mol) |
| --- | --- | --- |
| [NH]C1CSC(N)C1 | [NH-]C1CSC(N)C1 | 137.7 |